Deprotonation enthalpies, computed (isolated molecules, 298.15 K, machine-learned potential, ±2 kJ/mol)

CC(=O)CCPC(=O)O:

ion formed: atom | deprotonation enthalpy (kJ/mol)
- CC(=O)CCPC(=O)[O-]: O | 1384
- CC(=O)[CH-]CPC(=O)O: C | 1482

CC(=O)CCPC=O:

- CC(=O)[CH-]CPC=O: C | 1483
- [CH2-]C(=O)CCPC=O: C | 1490